Computed positions (bohr), relaxed positions (bohr), forces (hartree/bohr, ±0.00018) and work on the way back, half of force times distance (hartree), distorted molecules. Atoms in the order of the SMILES, hydrogens last

NC(=O)/C(Cc1ccco1)=N/O

atom x y z x0 y0 z0 Fx Fy Fz work
N1 5.728 0.874 -1.251 5.723 0.921 -1.285 -0.0259 0.0322 -0.0328 0.0014
C2 3.845 -0.733 -0.784 3.859 -0.747 -0.796 0.0173 -0.0145 0.0141 0.0001
O3 4.132 -2.488 0.688 4.065 -2.517 0.661 -0.0119 -0.0044 -0.0001 0.0005
C4 1.447 -0.331 -2.157 1.406 -0.304 -2.163 -0.0405 -0.0134 0.0011 0.0006
C5 -0.842 -1.985 -1.416 -0.810 -1.893 -1.385 0.0286 0.0303 0.0321 0.0023
C6 -1.981 -0.918 0.991 -1.985 -0.897 0.972 0.0008 -0.0032 -0.0136 0.0001
C7 -1.568 -1.415 3.482 -1.593 -1.380 3.458 -0.0173 0.0199 -0.0075 0.0007
C8 -3.255 0.284 4.790 -3.255 0.264 4.821 -0.0056 0.0030 -0.0064 -0.0001
C9 -4.566 1.635 3.023 -4.517 1.617 3.053 0.0281 -0.0242 0.0006 0.0009
O10 -3.779 0.939 0.652 -3.766 0.944 0.688 0.0052 -0.0080 0.0091 0.0002
N11 1.371 1.394 -3.822 1.435 1.408 -3.867 0.0131 0.0113 -0.0096 0.0007
O12 -0.921 1.654 -5.077 -0.895 1.700 -5.045 0.0056 0.0072 -0.0051 0.0002
H13 7.402 0.622 -0.559 7.425 0.614 -0.514 0.0292 -0.0093 0.0164 0.0007
H14 5.476 2.219 -2.586 5.474 2.254 -2.610 0.0007 -0.0041 0.0049 -0.0001
H15 -2.206 -1.926 -2.864 -2.199 -1.941 -2.897 -0.0132 -0.0060 -0.0176 0.0003
H16 -0.075 -3.801 -0.946 -0.118 -3.792 -1.011 -0.0020 -0.0124 -0.0034 0.0001
H17 -0.254 -2.733 4.267 -0.254 -2.715 4.203 0.0029 -0.0028 0.0002 0.0000
H18 -3.511 0.486 6.780 -3.482 0.410 6.834 0.0005 -0.0009 0.0068 0.0002
H19 -5.965 3.046 3.139 -5.949 3.051 3.150 -0.0106 0.0107 -0.0005 -0.0001
H20 -0.517 2.967 -6.312 -0.563 3.007 -6.259 -0.0048 -0.0113 0.0111 0.0002

Sum of the work: 0.0089 hartree. Energy above the relaxed shape: 0.0089 hartree

C=NOC(=O)CN

atom x y z x0 y0 z0 Fx Fy Fz work
C1 5.340 0.310 1.018 5.268 0.094 1.046 -0.2098 -0.2988 0.0256 0.0402
N2 2.973 0.653 0.764 2.950 0.492 0.567 -0.0037 -0.0029 -0.0192 0.0022
O3 1.435 -2.031 0.431 1.658 -1.841 0.502 0.1961 0.0124 0.0352 0.0243
C4 -0.742 -1.615 0.055 -0.868 -1.602 -0.028 -0.1712 -0.1143 0.0153 0.0094
O5 -2.037 -3.827 0.158 -2.087 -3.503 -0.114 0.0364 0.1055 -0.0185 0.0187
C6 -1.869 0.910 -0.075 -1.920 1.033 -0.462 0.0172 -0.1536 -0.3074 0.0496
N7 -4.287 0.713 -0.652 -4.592 1.063 -1.019 0.0735 0.0719 -0.1902 0.0363
H8 6.021 -1.656 1.555 6.026 -1.787 1.337 -0.0036 0.0244 -0.0169 0.0002
H9 6.351 1.561 0.979 6.458 1.747 1.147 0.1945 0.2521 -0.0034 0.0336
H10 -1.594 1.838 1.225 -1.528 2.171 1.206 0.0635 0.1770 0.2389 0.0293
H11 -0.668 1.858 -2.254 -0.864 1.914 -1.992 -0.0304 -0.0198 0.0701 0.0116
H12 -5.063 -0.033 -2.246 -4.939 0.015 -2.579 0.0425 0.0031 -0.0206 0.0061
H13 -5.608 0.315 0.104 -5.558 0.208 0.391 -0.2049 -0.0568 0.1909 0.0253

Sum of the work: 0.2868 hartree. Energy above the relaxed shape: 0.2918 hartree

O=[N+]([O-])/C=C\C1CC1

atom x y z x0 y0 z0 Fx Fy Fz work
O1 -5.469 3.988 2.700 -5.441 3.835 2.702 -0.1587 0.0797 0.0659 -0.0083
N2 -3.657 3.175 2.066 -3.417 3.084 1.860 0.2345 -0.0915 -0.1149 0.0441
O3 -1.491 4.323 1.506 -1.541 4.409 1.583 -0.0645 -0.0106 0.0300 0.0023
C4 -3.474 0.387 1.262 -3.334 0.435 1.178 0.0667 0.0216 -0.0044 0.0054
C5 -1.329 -0.797 0.299 -1.325 -0.768 0.233 -0.0362 0.1224 0.0193 0.0011
C6 1.054 0.176 -0.685 1.217 0.116 -0.374 0.0110 0.0776 0.0947 0.0133
C7 2.425 -1.135 -2.595 2.511 -1.139 -2.601 0.0488 0.0508 -0.0306 0.0021
C8 3.301 -1.571 -0.089 3.352 -1.756 0.010 -0.0337 -0.0955 0.0538 0.0106
H9 -5.184 -0.498 1.569 -5.122 -0.467 1.531 -0.0307 -0.0211 0.0094 -0.0015
H10 -1.586 -2.593 -0.028 -1.663 -2.756 -0.146 -0.0169 -0.0991 -0.0174 0.0098
H11 1.674 2.240 0.043 1.630 2.075 -0.041 -0.0245 -0.0503 -0.0339 0.0061
H12 1.590 -2.553 -3.472 1.449 -2.548 -3.625 -0.0381 -0.0603 -0.0443 0.0059
H13 3.534 0.137 -3.748 3.698 0.054 -3.751 0.0016 -0.0064 -0.0049 0.0004
H14 5.067 -1.011 0.549 5.120 -0.989 0.673 0.0240 0.0205 0.0116 0.0016
H15 2.715 -3.658 0.939 2.865 -3.586 0.770 0.0168 0.0621 -0.0342 0.0064

Sum of the work: 0.0994 hartree. Energy above the relaxed shape: 0.1000 hartree

CC(=O)Nc1cccc(Cc2ccncc2)c1

atom x y z x0 y0 z0 Fx Fy Fz work
C1 1.242 2.578 9.318 1.236 2.630 9.229 0.1106 0.0254 -0.1296 0.0061
C2 0.495 2.259 6.645 0.332 2.170 6.562 -0.1566 -0.0762 0.0191 0.0154
O3 -1.841 1.305 6.174 -1.725 1.254 6.111 0.1080 0.0433 0.0150 0.0047
N4 2.137 2.789 4.939 2.055 2.824 4.741 -0.1145 -0.0886 -0.1401 0.0170
C5 2.098 2.411 2.180 1.883 2.526 2.108 -0.0836 -0.0132 -0.0097 0.0086
C6 4.069 2.923 0.510 4.043 3.058 0.693 0.0222 0.0308 0.1998 0.0201
C7 3.802 2.904 -1.931 3.996 2.822 -1.917 0.1952 0.0394 -0.0840 0.0167
C8 2.004 2.381 -3.390 1.806 2.050 -3.137 -0.1774 -0.0519 0.0743 0.0356
C9 -0.392 1.676 -1.609 -0.358 1.520 -1.735 0.0135 -0.0093 -0.0822 0.0061
C10 -2.768 0.541 -3.113 -2.720 0.594 -3.043 0.0187 0.0065 0.0262 0.0015
C11 -2.335 -2.370 -3.828 -2.490 -2.149 -3.776 -0.0089 0.1988 -0.0620 0.0210
C12 -2.467 -3.876 -1.924 -2.507 -4.048 -1.953 0.0030 -0.1303 -0.0382 0.0117
C13 -2.375 -6.287 -2.910 -2.227 -6.545 -2.705 0.0188 -0.1130 0.0809 0.0243
N14 -2.014 -7.137 -5.360 -1.928 -7.271 -5.106 -0.0220 -0.1877 0.2468 0.0430
C15 -2.042 -5.499 -6.756 -1.915 -5.442 -6.840 0.0451 0.2140 -0.2940 0.0213
C16 -2.018 -2.851 -6.353 -2.187 -2.890 -6.278 -0.0098 -0.0094 0.0047 0.0012
C17 -0.338 1.723 0.997 -0.326 1.761 0.886 -0.0026 0.0073 -0.0032 0.0003
H18 1.923 1.014 10.129 2.123 0.912 9.934 0.0441 -0.0575 0.0215 0.0052
H19 2.345 4.265 9.257 2.592 4.170 9.359 0.0260 0.0050 0.0153 0.0038
H20 -0.129 2.971 10.271 -0.394 3.041 10.403 -0.1677 0.0472 0.1034 0.0307
H21 3.536 3.586 5.133 3.703 3.526 5.368 0.1844 0.1039 0.0605 0.0194
H22 5.712 3.784 1.854 5.756 3.658 1.638 -0.0225 -0.0225 -0.0529 0.0066
H23 5.836 3.230 -3.013 5.678 3.241 -2.996 -0.0480 -0.0018 0.0257 0.0040
H24 1.893 2.035 -5.259 1.778 1.849 -5.171 0.0001 -0.0036 -0.0577 -0.0022
H25 -4.366 0.700 -1.733 -4.334 0.836 -1.783 0.0087 -0.0057 -0.0147 0.0001
H26 -3.268 1.674 -4.803 -3.072 1.721 -4.731 0.0073 -0.0062 0.0099 0.0009
H27 -2.746 -3.606 -0.086 -2.726 -3.593 0.028 -0.0086 0.0196 0.0701 0.0040
H28 -2.280 -8.064 -1.433 -2.240 -8.043 -1.312 -0.0077 0.0473 -0.0364 -0.0019
H29 -1.559 -6.095 -8.779 -1.676 -6.047 -8.781 -0.0142 0.0119 0.0145 0.0011
H30 -1.867 -1.340 -7.857 -2.166 -1.506 -7.783 -0.0045 -0.0259 0.0225 0.0037
H31 -2.260 1.421 1.960 -1.991 1.361 1.987 0.0433 0.0024 -0.0055 0.0057

Sum of the work: 0.3357 hartree. Energy above the relaxed shape: 0.3322 hartree

NC/C=C/CCCO

atom x y z x0 y0 z0 Fx Fy Fz work
N1 -4.830 -3.529 0.365 -4.830 -3.529 0.365 0.0032 -0.0006 0.0006 0.0000
C2 -2.204 -4.358 0.105 -2.204 -4.358 0.105 0.0159 -0.0095 0.0372 0.0000
C3 -0.680 -2.339 -1.159 -0.680 -2.339 -1.159 0.0012 -0.0006 0.0033 0.0000
C4 1.387 -1.295 -0.156 1.387 -1.295 -0.156 0.0001 0.0000 -0.0001 0.0000
C5 2.943 0.731 -1.379 2.943 0.731 -1.379 -0.0004 0.0000 -0.0002 0.0000
C6 3.102 3.174 0.164 3.102 3.174 0.164 0.0002 0.0002 0.0003 0.0000
C7 0.601 4.566 0.399 0.601 4.566 0.399 0.0001 0.0004 0.0001 0.0000
O8 -1.157 3.328 2.000 -1.157 3.328 2.000 -0.0002 0.0001 0.0002 0.0000
H9 -5.914 -4.945 1.045 -5.914 -4.945 1.045 -0.0003 -0.0006 0.0000 0.0000
H10 -4.950 -2.090 1.618 -4.950 -2.090 1.618 0.0001 0.0000 -0.0002 0.0000
H11 -2.212 -6.047 -1.081 -2.212 -6.047 -1.081 0.0006 -0.0003 0.0022 0.0000
H12 -1.207 -4.920 2.075 -1.298 -4.868 1.896 -0.0202 0.0114 -0.0421 0.0050
H13 -1.365 -1.706 -2.985 -1.365 -1.706 -2.985 -0.0003 -0.0001 -0.0004 0.0000
H14 2.011 -1.938 1.694 2.011 -1.938 1.694 -0.0003 0.0002 -0.0003 0.0000
H15 4.858 0.012 -1.660 4.858 0.012 -1.660 0.0001 -0.0001 -0.0001 0.0000
H16 2.176 1.147 -3.251 2.176 1.147 -3.251 0.0001 0.0000 0.0001 0.0000
H17 4.462 4.437 -0.737 4.462 4.437 -0.737 0.0001 0.0000 -0.0002 0.0000
H18 3.812 2.769 2.060 3.812 2.769 2.060 0.0000 0.0000 -0.0001 0.0000
H19 0.905 6.420 1.239 0.905 6.420 1.239 0.0000 -0.0003 -0.0002 0.0000
H20 -0.213 4.858 -1.483 -0.213 4.858 -1.483 0.0000 0.0000 0.0000 0.0000
H21 -1.437 1.674 1.305 -1.437 1.674 1.305 0.0000 -0.0002 0.0000 0.0000

Sum of the work: 0.0050 hartree. Energy above the relaxed shape: 0.0055 hartree